Calculated positions (bohr) and forces (hartree/bohr, ±0.00018), a distorted molecule. Atoms in the order of the SMILES, hydrogens last

**CC(=O)[C@@H]1CC[C@H](c2ccncc2)C1**

Energy above the relaxed shape: 0.1799 hartree

atom	x (bohr)	y (bohr)	z (bohr)	Fx (hartree/bohr)	Fy (hartree/bohr)	Fz (hartree/bohr)
C1	-4.609	3.044	4.920	-0.0731	0.0880	0.0562
C2	-2.444	2.567	3.510	-0.0805	-0.0530	-0.1198
O3	-0.469	2.320	4.348	0.1212	-0.0030	0.0360
C4	-3.220	1.741	0.544	-0.0517	0.0351	0.0388
C5	-3.857	-1.151	0.362	-0.1205	0.0190	0.0556
C6	-1.450	-2.410	-0.018	0.0212	0.0637	0.0900
C7	-0.409	-0.728	-1.910	0.1010	-0.0156	-0.0244
C8	2.503	-1.001	-2.118	0.0417	-0.0682	-0.0561
C9	4.186	-0.666	-0.201	0.0121	0.0319	0.0596
C10	6.829	-1.085	-0.175	0.0174	-0.0176	-0.0644
N11	7.970	-2.012	-2.475	-0.0231	0.0279	0.0705
C12	6.367	-2.522	-4.375	0.0223	-0.0273	0.0152
C13	3.782	-2.411	-4.260	-0.0119	0.0739	0.0904
C14	-1.060	1.826	-1.108	-0.0467	0.0358	-0.1269
H15	-5.148	5.204	4.437	-0.0004	-0.0482	0.0000
H16	-6.298	1.796	4.775	0.0174	0.0120	-0.0046
H17	-4.039	3.437	6.879	-0.0053	-0.0157	0.0005
H18	-4.901	3.158	-0.034	0.0356	-0.0382	0.0130
H19	-5.276	-1.361	-1.256	0.0241	-0.0007	0.0153
H20	-5.210	-1.805	2.184	0.0407	0.0125	-0.0443
H21	-1.672	-4.171	-0.424	-0.0088	-0.1120	-0.0346
H22	-0.379	-2.426	1.944	-0.0133	0.0073	-0.0413
H23	-0.950	-1.133	-3.796	-0.0208	-0.0081	-0.0150
H24	3.382	0.195	1.504	0.0056	-0.0032	0.0011
H25	8.162	-0.682	1.485	-0.0269	-0.0073	-0.0300
H26	7.410	-3.561	-5.810	-0.0110	0.0083	-0.0114
H27	2.609	-2.551	-5.709	-0.0417	-0.0234	-0.0720
H28	-1.225	3.006	-3.120	-0.0108	-0.0229	0.0497
H29	0.412	2.724	-0.488	0.0862	0.0489	0.0524

Bond to hydrogen, length, relaxed length, force on H away from its neighbour:
C1–H15 2.278 2.063 -0.0456
C1–H16 2.105 2.058 -0.0208
C1–H17 2.078 2.051 -0.0040
C4–H18 2.273 2.060 -0.0534
C5–H19 2.162 2.062 -0.0272
C5–H20 2.362 2.061 -0.0610
C6–H21 1.821 2.059 0.1171
C6–H22 2.235 2.060 -0.0427
C7–H23 2.003 2.064 0.0214
C9–H24 2.072 2.047 -0.0026
C10–H25 2.167 2.046 -0.0409
C12–H26 2.056 2.047 -0.0018
C13–H27 1.870 2.044 0.0837
C14–H28 2.338 2.057 -0.0536
C14–H29 1.832 2.055 0.1109